Computed geometry (isolated molecules, Å, at the energy minimum):

N=C(COC(F)(F)F)OCO, C4H6F3NO3:

17
C4H6F3NO3
O 1.48 -2.83 -1.09
H -0.47 -2.56 -1.69
H -1.41 0.39 0.99
H 1.68 -2.06 -1.63
C 0.13 -2.75 -0.80
C -0.36 0.52 0.75
O -0.17 -1.71 0.15
O -0.12 1.83 0.23
F 0.29 2.78 2.19
H -0.17 -3.67 -0.30
C 0.04 -0.47 -0.31
H 0.59 0.77 -1.61
H 0.24 0.35 1.64
N 0.52 -0.23 -1.45
C -0.42 2.83 1.06
F -1.71 2.83 1.42
F -0.15 3.97 0.45

Rotational constants (GHz): 3.188, 0.435, 0.420

N=C(COC(F)(F)F)OCOc1ccccc1, C10H10F3NO3:

27
C10H10F3NO3
H -4.26 2.38 2.68
C 1.59 -0.13 -1.23
O -0.82 2.17 -0.17
F 3.54 -3.46 0.16
H -3.31 -1.47 1.06
C -2.06 0.15 0.41
C -3.65 1.75 2.04
C 2.52 -0.94 -0.37
O 0.81 0.62 -0.44
H -4.73 -0.05 2.51
C -3.12 -0.40 1.14
H 3.16 -0.27 0.20
H 1.95 -1.56 0.31
H -2.40 3.37 1.37
H -1.44 -0.49 -0.19
H -0.76 0.85 -1.75
C -0.12 1.46 -1.12
H 0.43 2.18 -1.73
F 5.03 -1.92 0.15
C -2.61 2.32 1.32
C -3.91 0.39 1.95
C -1.82 1.51 0.50
O 3.31 -1.75 -1.24
F 4.84 -3.24 -1.54
N 1.49 -0.12 -2.49
H 2.17 -0.76 -2.90
C 4.17 -2.58 -0.62

Rotational constants (GHz): 1.086, 0.162, 0.151

N=C(COc1ccccc1)OCF, C9H10FNO2:

23
C9H10FNO2
C -0.48 -0.26 -3.49
H 0.76 -1.55 1.01
C -1.38 -1.22 -3.04
O -1.39 -0.71 0.54
H 0.86 1.31 -2.90
H -1.88 -1.87 -3.75
H 2.48 0.04 3.39
F 2.92 1.64 2.28
H -0.25 -0.17 -4.54
C -1.67 -1.34 -1.69
C -0.97 0.25 1.48
C 0.45 0.04 1.93
C 2.12 1.05 3.22
H -1.63 0.14 2.34
C -0.13 0.46 -1.20
H 0.39 1.10 -0.51
H -1.08 1.27 1.09
O 0.80 1.05 2.77
H -2.38 -2.07 -1.33
H 2.13 1.67 4.11
C 0.14 0.57 -2.57
N 1.23 -0.91 1.64
C -1.04 -0.50 -0.78

Rotational constants (GHz): 1.779, 0.404, 0.355